Conformers (computed, isolated molecules, atoms numbered as in the SMILES, hydrogens last, from a machine-learned potential, ±0.004 eV)

C=C(C#CC)CO/C=C\[Si](C)(C)C:

conformer	shape	relative energy (eV)
1	C1-C2-C6-O7 -1°; C2-C6-O7-C8 -82°; C6-O7-C8-C9 174°; C8-C9-Si10-C11 -180°	0.000
2	C1-C2-C6-O7 125°; C2-C6-O7-C8 -68°; C6-O7-C8-C9 166°; C8-C9-Si10-C11 -178°	0.013
3	C1-C2-C6-O7 0°; C2-C6-O7-C8 179°; C6-O7-C8-C9 176°; C8-C9-Si10-C11 -179°	0.036
4	C1-C2-C6-O7 -122°; C2-C6-O7-C8 -174°; C6-O7-C8-C9 168°; C8-C9-Si10-C11 -180°	0.053

C=CCNc1cccc(C2CC2)c1:

conformer	shape	relative energy (eV)
1	C1-C2-C3-N4 -121°; C2-C3-N4-C5 177°; C3-N4-C5-C6 -164°; C8-C9-C10-C11 146°	0.000
2	C1-C2-C3-N4 -117°; C2-C3-N4-C5 178°; C3-N4-C5-C6 20°; C8-C9-C10-C11 35°	0.002
3	C1-C2-C3-N4 120°; C2-C3-N4-C5 -177°; C3-N4-C5-C6 -19°; C8-C9-C10-C11 145°	0.006
4	C1-C2-C3-N4 -2°; C2-C3-N4-C5 -87°; C3-N4-C5-C6 -162°; C8-C9-C10-C11 -140°	0.035
5	C1-C2-C3-N4 121°; C2-C3-N4-C5 -177°; C3-N4-C5-C6 164°; C8-C9-C10-C11 53°	0.044

CSCC(=O)/N=C\c1ccco1:

conformer	shape	relative energy (eV)
1	C1-S2-C3-C4 75°; S2-C3-C4-O5 -106°; C3-C4-N6-C7 -110°; N6-C7-C8-C9 -27°	0.000
2	C1-S2-C3-C4 72°; S2-C3-C4-O5 -102°; C3-C4-N6-C7 -110°; N6-C7-C8-C9 176°	0.003
3	C1-S2-C3-C4 -66°; S2-C3-C4-O5 90°; C3-C4-N6-C7 -93°; N6-C7-C8-C9 -178°	0.043
4	C1-S2-C3-C4 60°; S2-C3-C4-O5 -146°; C3-C4-N6-C7 93°; N6-C7-C8-C9 178°	0.051

c1cc2c(nn1)C[C@H](N[C@H]1O[C@H]3NCC[C@@H]3[C@@H]3CC[C@H]31)CCNC2:

conformer	shape	relative energy (eV)
1	C7-C8-N9-C10 -175°; C8-N9-C10-O11 73°	0.000
2	C7-C8-N9-C10 84°; C8-N9-C10-O11 63°	0.032
3	C7-C8-N9-C10 -78°; C8-N9-C10-O11 57°	0.040
4	C7-C8-N9-C10 -81°; C8-N9-C10-O11 54°	0.053
5	C7-C8-N9-C10 84°; C8-N9-C10-O11 62°	0.053

c1cc2c(nn1)C[C@H](N[C@H]1O[C@@H]3NCC[C@@H]3[C@H]3CC[C@@H]31)CCNC2:

conformer	shape	relative energy (eV)
1	C7-C8-N9-C10 138°; C8-N9-C10-O11 54°	0.000
2	C7-C8-N9-C10 73°; C8-N9-C10-O11 75°	0.007
3	C7-C8-N9-C10 175°; C8-N9-C10-O11 85°	0.019
4	C7-C8-N9-C10 156°; C8-N9-C10-O11 177°	0.058
5	C7-C8-N9-C10 -45°; C8-N9-C10-O11 170°	0.106

C=CC[C@H](CN)Cc1ccc(OC)cc1:

conformer	shape	relative energy (eV)
1	C1-C2-C3-C4 118°; C2-C3-C4-C5 -65°; C3-C4-C5-N6 -66°; C4-C5-N6-H24 -83°; C3-C4-C7-C8 -180°	0.000
2	C1-C2-C3-C4 117°; C2-C3-C4-C5 56°; C3-C4-C5-N6 52°; C4-C5-N6-H24 -180°; C3-C4-C7-C8 -62°	0.006
3	C1-C2-C3-C4 -119°; C2-C3-C4-C5 -169°; C3-C4-C5-N6 -65°; C4-C5-N6-H24 164°; C3-C4-C7-C8 -178°	0.016
4	C1-C2-C3-C4 124°; C2-C3-C4-C5 -56°; C3-C4-C5-N6 -59°; C4-C5-N6-H24 62°; C3-C4-C7-C8 -175°	0.016
5	C1-C2-C3-C4 112°; C2-C3-C4-C5 59°; C3-C4-C5-N6 56°; C4-C5-N6-H24 -177°; C3-C4-C7-C8 -169°	0.031